Torsional profiles, calculated (isolated molecules, the rest relaxed at each angle, atoms numbered as in the SMILES, hydrogens last, ±0.004 eV)

**NC[C@@H]1CCCO1**

| N1-C2-C3-C4 angle (degrees) | relative energy (eV) |
| --- | --- |
| 0 | 0.234 |
| 30 | 0.106 |
| 60 | 0.009 |
| 90 | 0.109 |
| 120 | 0.220 |
| 150 | 0.083 |
| 180 | 0.000 |
| 210 | 0.110 |
| 240 | 0.193 |
| 270 | 0.102 |
| 300 | 0.052 |
| 330 | 0.179 |

**O=c1cc(-c2ccccc2)oc2ccccc12**

| C3-C4-C5-C6 angle (degrees) | relative energy (eV) |
| --- | --- |
| 0 | 0.006 |
| 30 | 0.000 |
| 60 | 0.076 |
| 90 | 0.148 |
| 120 | 0.073 |
| 150 | 0.000 |
| 180 | 0.006 |
| 210 | 0.000 |
| 240 | 0.073 |
| 270 | 0.148 |
| 300 | 0.076 |
| 330 | 0.000 |

**C=C/C=C/C(=O)[SiH3]**

| C3-C4-C5-O6 angle (degrees) | relative energy (eV) |
| --- | --- |
| 0 | 0.067 |
| 30 | 0.101 |
| 60 | 0.211 |
| 90 | 0.306 |
| 120 | 0.197 |
| 150 | 0.054 |
| 180 | 0.000 |
| 210 | 0.054 |
| 240 | 0.197 |
| 270 | 0.306 |
| 300 | 0.211 |
| 330 | 0.101 |